Conformers, calculated (isolated molecules, atoms numbered as in the SMILES, hydrogens last, ±0.1 kcal/mol)

C#CC[C@@H](N)CN:

conformer,shape,energy above the lowest (kcal/mol)
1,C2-C3-C4-N5 63°; C3-C4-N5-H12 -67°; C3-C4-C6-N7 177°; C4-C6-N7-H16 -76°,0.00
2,C2-C3-C4-N5 58°; C3-C4-N5-H12 -61°; C3-C4-C6-N7 175°; C4-C6-N7-H16 -69°,0.38
3,C2-C3-C4-N5 -63°; C3-C4-N5-H12 170°; C3-C4-C6-N7 177°; C4-C6-N7-H16 -75°,0.42
4,C2-C3-C4-N5 58°; C3-C4-N5-H12 -63°; C3-C4-C6-N7 171°; C4-C6-N7-H16 172°,0.43
5,C2-C3-C4-N5 -58°; C3-C4-N5-H12 -67°; C3-C4-C6-N7 170°; C4-C6-N7-H16 55°,0.43

N#C[C@@H](CC=O)Cc1ccc(F)cc1:

conformer,shape,energy above the lowest (kcal/mol)
1,C2-C3-C4-C5 -170°; C3-C4-C5-O6 6°; C2-C3-C7-C8 -74°; C3-C7-C8-C9 76°,0.00
2,C2-C3-C4-C5 -165°; C3-C4-C5-O6 5°; C2-C3-C7-C8 67°; C3-C7-C8-C9 86°,0.35
3,C2-C3-C4-C5 -150°; C3-C4-C5-O6 21°; C2-C3-C7-C8 -179°; C3-C7-C8-C9 99°,1.65
4,C2-C3-C4-C5 64°; C3-C4-C5-O6 4°; C2-C3-C7-C8 -179°; C3-C7-C8-C9 -74°,1.66
5,C2-C3-C4-C5 59°; C3-C4-C5-O6 107°; C2-C3-C7-C8 172°; C3-C7-C8-C9 99°,1.84

FC(F)(F)OCCCc1nnsn1:

conformer,shape,energy above the lowest (kcal/mol)
1,F1-C2-O5-C6 59°; C2-O5-C6-C7 -178°; O5-C6-C7-C8 61°; C6-C7-C8-C9 63°; C7-C8-C9-N10 70°,0.00
2,F1-C2-O5-C6 59°; C2-O5-C6-C7 179°; O5-C6-C7-C8 -63°; C6-C7-C8-C9 -178°; C7-C8-C9-N10 75°,0.29
3,F1-C2-O5-C6 -60°; C2-O5-C6-C7 171°; O5-C6-C7-C8 -70°; C6-C7-C8-C9 66°; C7-C8-C9-N10 64°,0.50
4,F1-C2-O5-C6 180°; C2-O5-C6-C7 179°; O5-C6-C7-C8 179°; C6-C7-C8-C9 65°; C7-C8-C9-N10 81°,0.89
5,F1-C2-O5-C6 -60°; C2-O5-C6-C7 180°; O5-C6-C7-C8 -179°; C6-C7-C8-C9 -179°; C7-C8-C9-N10 85°,1.12

CCO[C@@](C)([C@@H]1CCCOC1)N1CSC[C@@H](C)C1:

conformer,shape,energy above the lowest (kcal/mol)
1,C1-C2-O3-C4 169°; C2-O3-C4-C5 59°; O3-C4-C6-C7 -63°; O3-C4-N12-C13 149°,0.00
2,C1-C2-O3-C4 -111°; C2-O3-C4-C5 61°; O3-C4-C6-C7 -66°; O3-C4-N12-C13 -59°,1.02
3,C1-C2-O3-C4 179°; C2-O3-C4-C5 -178°; O3-C4-C6-C7 -52°; O3-C4-N12-C13 -87°,1.81
4,C1-C2-O3-C4 -164°; C2-O3-C4-C5 -178°; O3-C4-C6-C7 -146°; O3-C4-N12-C13 46°,2.63
5,C1-C2-O3-C4 -100°; C2-O3-C4-C5 45°; O3-C4-C6-C7 -48°; O3-C4-N12-C13 111°,2.96

CCO[C@@](C)([C@H]1CCCOC1)N1CSC[C@@H](C)C1:

conformer,shape,energy above the lowest (kcal/mol)
1,C1-C2-O3-C4 166°; C2-O3-C4-C5 54°; O3-C4-C6-C7 -67°; O3-C4-N12-C13 -41°,0.00
2,C1-C2-O3-C4 169°; C2-O3-C4-C5 172°; O3-C4-C6-C7 -153°; O3-C4-N12-C13 56°,1.08
3,C1-C2-O3-C4 161°; C2-O3-C4-C5 56°; O3-C4-C6-C7 170°; O3-C4-N12-C13 159°,1.11
4,C1-C2-O3-C4 162°; C2-O3-C4-C5 55°; O3-C4-C6-C7 44°; O3-C4-N12-C13 -52°,1.29
5,C1-C2-O3-C4 -160°; C2-O3-C4-C5 178°; O3-C4-C6-C7 -42°; O3-C4-N12-C13 178°,1.30

C#CC[C@@H]1NC(=O)[C@@H]1c1ccccc1:

conformer,shape,energy above the lowest (kcal/mol)
1,C2-C3-C4-N5 -67°; C6-C8-C9-C10 -4°,0.00
2,C2-C3-C4-N5 -177°; C6-C8-C9-C10 170°,0.81
3,C2-C3-C4-N5 -178°; C6-C8-C9-C10 -14°,0.82
4,C2-C3-C4-N5 43°; C6-C8-C9-C10 -168°,2.23